Calculated forces (±0.2 kcal/mol/Å), one bond to hydrogen stretched or pressed. Atoms in the order of the SMILES, hydrogens last

molecule                 bond    relaxed length (Å)  length (Å)  force on H, away from its neighbour (kcal/mol/Å)  energy above the relaxed shape (kcal/mol)
CN(C)CN(C=O)CP(C)C       C8–H22  1.090               1.418       -101.9                                            22.7
CP(C)C/C(=N/O)Oc1ccccc1  C3–H18  1.089               0.958       148.7                                             8.6